## Calculated enthalpies of homolysis (isolated molecules, 298.15 K, machine-learned potential, ±0.5 kcal/mol)

### Nc1cc(-c2ccccc2)[nH]n1

bond	radicals formed	enthalpy of homolysis (kcal/mol)
C-C	Nc1c[c][nH]n1 + [c]1ccccc1	125.3
C-H	Nc1[c]c(-c2ccccc2)[nH]n1 + [H]	120.4
C-H	Nc1cc(-c2cc[c]cc2)[nH]n1 + [H]	113.1
C-H	Nc1cc(-c2c[c]ccc2)[nH]n1 + [H]	112.7
C-H	Nc1cc(-c2[c]cccc2)[nH]n1 + [H]	111.9
C-N	[NH2] + [c]1cc(-c2ccccc2)[nH]n1	109.2
N-H	[NH]c1cc(-c2ccccc2)[nH]n1 + [H]	90.4
N-H	NC1=N[N]C(c2ccccc2)=C1 + [H]	89.8

### Cc1cccnc1C(F)(F)F

bond	radicals formed	enthalpy of homolysis (kcal/mol)
C-F	Cc1cccnc1[C](F)F + [F]	119.2
C-H	Cc1c[c]cnc1C(F)(F)F + [H]	113.5
C-H	Cc1[c]ccnc1C(F)(F)F + [H]	112.6
C-H	Cc1cc[c]nc1C(F)(F)F + [H]	108.5
C-C	[CH3] + FC(F)(F)c1[c]cccn1	104.1
C-C	Cc1[c]nccc1 + F[C](F)F	102.7
C-H	[CH2]c1cccnc1C(F)(F)F + [H]	90.8